## Calculated bond strengths of C=Cc1nc(C(C)(C)C)co1 (gas phase, 298.15 K, machine-learned potential, ±2 kJ/mol)

bond	radicals formed	bond dissociation enthalpy (kJ/mol)
C-C	[CH]=C + CC(C)(C)c1co[c]n1	523
C-H	C=Cc1nc(C(C)(C)C)[c]o1 + [H]	506
C-H	[CH]=Cc1nc(C(C)(C)C)co1 + [H]	472
C-C	C=Cc1n[c]co1 + C[C](C)C	455
C-H	C=[C]c1nc(C(C)(C)C)co1 + [H]	451
C-H	[CH2]C(C)(C)c1coc(C=C)n1 + [H]	430
C-C	C=Cc1nc([C](C)C)co1 + [CH3]	323